Bond dissociation enthalpies of CC1CCC(C(=O)O)C1 (computed, gas phase, 298.15 K, ±0.02 eV):

bond,radicals formed,bond dissociation enthalpy (eV)
C-O,CC1CCC([C]=O)C1 + hydroxyl radical ([OH]),4.731
O-H,CC1CCC(C([O])=O)C1 + hydrogen atom ([H]),4.727
C-H,[CH2]C1CCC(C(=O)O)C1 + hydrogen atom ([H]),4.404
C-H,CC1[CH]C(C(=O)O)CC1 + hydrogen atom ([H]),4.264
C-H,CC1[CH]CC(C(=O)O)C1 + hydrogen atom ([H]),4.223
C-H,CC1C[CH]C(C(=O)O)C1 + hydrogen atom ([H]),4.211
C-H,C[C]1CCC(C(=O)O)C1 + hydrogen atom ([H]),4.127
C-C,CC1C[CH]CC1 + O=[C]O,3.889
C-H,CC1CC[C](C(=O)O)C1 + hydrogen atom ([H]),3.832
C-C,methyl radical ([CH3]) + O=C(O)C1C[CH]CC1,3.772